**Electron affinities of radicals, calculated (gas phase, 298.15 K, from a machine-learned potential, ±1.8 kJ/mol)**

| radical | anion | electron affinity (kJ/mol) |
| --- | --- | --- |
| O=C=C[CH]C=O | O=C=C[CH-]C=O | 166.6 |